# Hydrogenation of the C#C bond to C=C with [H][H] by substituent (calculated, isolated molecules, 298.15 K, ±0.5 kcal/mol)

substituent	molecule	product	reaction enthalpy (kcal/mol)
allyl	C=CCC#CCCl	C=CCC=CCCl	-41.7
trimethylsilyl	C[Si](C)(C)C#CCCl	C[Si](C)(C)C=CCCl	-32.9
methylsulfonyl	CS(=O)(=O)C#CCCl	CS(=O)(=O)C=CCCl	-51.0
fluoromethyl	FCC#CCCl	FCC=CCCl	-44.9
isopropyl	CC(C)C#CCCl	CC(C)C=CCCl	-41.9